# Calculated bond dissociation enthalpies (isolated molecules, 298.15 K, from a machine-learned potential, ±2 kJ/mol)

## C=CCNC=COC

bond	radicals formed	bond dissociation enthalpy (kJ/mol)
C-C	[CH]=C + [CH2]NC=COC	382
C-N	[CH2]C=C + COC=C[NH]	214
C-N	C=CC[NH] + [CH]=COC	407
C-O	[CH]=CNCC=C + C[O]	410
C-O	C=CCNC=C[O] + [CH3]	190
C-H	[CH]=CCNC=COC + [H]	465
C-H	C=[C]CNC=COC + [H]	450
C-H	C=C[CH]NC=COC + [H]	332
N-H	C=CC[N]C=COC + [H]	339
C-H	C=CCN[C]=COC + [H]	443
C-H	C=CCNC=[C]OC + [H]	461
C-H	[CH2]OC=CNCC=C + [H]	405

## C=CCNC=COC(F)(F)F

bond	radicals formed	bond dissociation enthalpy (kJ/mol)
C-C	[CH]=C + [CH2]NC=COC(F)(F)F	385
C-N	[CH2]C=C + [NH]C=COC(F)(F)F	234
C-N	C=CC[NH] + [CH]=COC(F)(F)F	430
C-O	[CH]=CNCC=C + [O]C(F)(F)F	460
C-O	C=CCNC=C[O] + F[C](F)F	274
C-F	C=CCNC=CO[C](F)F + [F]	537
C-H	[CH]=CCNC=COC(F)(F)F + [H]	468
C-H	C=[C]CNC=COC(F)(F)F + [H]	453
C-H	C=C[CH]NC=COC(F)(F)F + [H]	323
N-H	C=CC[N]C=COC(F)(F)F + [H]	357
C-H	C=CCN[C]=COC(F)(F)F + [H]	452
C-H	C=CCNC=[C]OC(F)(F)F + [H]	478